Bond dissociation enthalpies (calculated, gas phase, 298.15 K, from a machine-learned potential, ±2 kJ/mol):

C=CCCC(O)C(O)CCO

bond: radicals formed; bond dissociation enthalpy (kJ/mol)
C-C: [CH2]C=C (allyl radical) + [CH2]C(O)C(O)CCO; 314.4
C-C: C=CCC[CH]O + O[CH]CCO; 349.0
C-H: C=C[CH]CC(O)C(O)CCO + [H] (hydrogen atom); 354.1
C-C: [CH2]CC=C + O[CH]C(O)CCO; 359.9
C-C: C=CCCC(O)[CH]O + [CH2]CO; 370.0
C-C: [CH2]C(O)C(O)CCC=C + [CH2]O; 370.6
C-H: C=CCC[C](O)C(O)CCO + [H] (hydrogen atom); 388.6
C-H: C=CCCC(O)[C](O)CCO + [H] (hydrogen atom); 394.0
C-H: C=CCCC(O)C(O)C[CH]O + [H] (hydrogen atom); 394.1
C-O: [CH2]CC(O)C(O)CCC=C + [OH] (hydroxyl radical); 400.5
C-O: C=CCCC(O)[CH]CCO + [OH] (hydroxyl radical); 404.1
C-O: C=CCC[CH]C(O)CCO + [OH] (hydroxyl radical); 411.8
C-H: C=CC[CH]C(O)C(O)CCO + [H] (hydrogen atom); 417.0
C-H: C=CCCC(O)C(O)[CH]CO + [H] (hydrogen atom); 419.7
C-C: [CH]=C (vinyl radical) + [CH2]CC(O)C(O)CCO; 421.2
O-H: C=CCCC([O])C(O)CCO + [H] (hydrogen atom); 445.4
O-H: C=CCCC(O)C(O)CC[O] + [H] (hydrogen atom); 446.2
C-H: C=[C]CCC(O)C(O)CCO + [H] (hydrogen atom); 449.8
O-H: C=CCCC(O)C([O])CCO + [H] (hydrogen atom); 451.0
C-H: [CH]=CCCC(O)C(O)CCO + [H] (hydrogen atom); 463.6

CONC(N)=S

N-O: C[O] (methoxy radical) + [NH]C(N)=S; 204.4
C-O: [CH3] (methyl radical) + NC(=S)N[O]; 220.3
C-N: CO[NH] + N[C]=S; 309.1
N-H: CO[N]C(N)=S + [H] (hydrogen atom); 344.0
C-N: CON[C]=S + [NH2] (amino radical); 391.8
C-H: [CH2]ONC(N)=S + [H] (hydrogen atom); 412.1
N-H: CONC([NH])=S + [H] (hydrogen atom); 418.3

CS(=O)(=O)CC(=O)NCCO

C-S: C[S](=O)=O + [CH2]C(=O)NCCO; 296.2
C-S: [CH3] (methyl radical) + O=C(C[S](=O)=O)NCCO; 316.5
C-C: [CH2]NC(=O)CS(C)(=O)=O + [CH2]O; 349.9
C-C: [CH2]S(C)(=O)=O + O=[C]NCCO; 392.7
C-H: CS(=O)(=O)CC(=O)NC[CH]O + [H] (hydrogen atom); 393.6
C-H: CS(=O)(=O)CC(=O)N[CH]CO + [H] (hydrogen atom); 403.6
C-O: [CH2]CNC(=O)CS(C)(=O)=O + [OH] (hydroxyl radical); 411.8
C-H: CS(=O)(=O)[CH]C(=O)NCCO + [H] (hydrogen atom); 422.7
C-N: CS(=O)(=O)CC([NH])=O + [CH2]CO; 429.7
C-N: CS(=O)(=O)C[C]=O + [NH]CCO; 433.2
C-H: [CH2]S(=O)(=O)CC(=O)NCCO + [H] (hydrogen atom); 438.5
O-H: CS(=O)(=O)CC(=O)NCC[O] + [H] (hydrogen atom); 452.2
N-H: CS(=O)(=O)CC(=O)[N]CCO + [H] (hydrogen atom); 463.2

CC(C)(C)c1cccc(OCS(C)(=O)=O)c1

C-O: CC(C)(C)c1cccc([O])c1 + [CH2]S(C)(=O)=O; 275.7
C-S: [CH2]Oc1cccc(C(C)(C)C)c1 + C[S](=O)=O; 278.8
C-S: CC(C)(C)c1cccc(OC[S](=O)=O)c1 + [CH3] (methyl radical); 301.0
C-C: [CH3] (methyl radical) + C[C](C)c1cccc(OCS(C)(=O)=O)c1; 317.9
C-H: CC(C)(C)c1cccc(O[CH]S(C)(=O)=O)c1 + [H] (hydrogen atom); 404.7
C-C: C[C](C)C (tert-butyl radical) + CS(=O)(=O)COc1c[c]ccc1; 415.7
C-H: [CH2]C(C)(C)c1cccc(OCS(C)(=O)=O)c1 + [H] (hydrogen atom); 429.3
C-O: CC(C)(C)c1c[c]ccc1 + CS(=O)(=O)C[O]; 429.8
C-H: [CH2]S(=O)(=O)COc1cccc(C(C)(C)C)c1 + [H] (hydrogen atom); 440.4
C-H: CC(C)(C)c1[c]c(OCS(C)(=O)=O)ccc1 + [H] (hydrogen atom); 466.8
C-H: CC(C)(C)c1[c]ccc(OCS(C)(=O)=O)c1 + [H] (hydrogen atom); 470.1
C-H: CC(C)(C)c1c[c]cc(OCS(C)(=O)=O)c1 + [H] (hydrogen atom); 470.8
C-H: CC(C)(C)c1cc[c]c(OCS(C)(=O)=O)c1 + [H] (hydrogen atom); 479.2